Enthalpies of isomers (calculated, gas phase, 298.15 K, from a machine-learned potential, ±1.8 kJ/mol):

C8H13NO2S:

isomer: enthalpy above the lowest of these (kJ/mol)
CSC/C=C/C(=O)CNC(C)=O: 0
CSCC(=O)/C=C\CNC(C)=O: 11
C=C[C@H](NC(C)=O)O/C=C\SC: 94
C=C[C@H](O/C=C\NC(C)=O)SC: 98

C12H13FN6O2S:

CS[C@H](c1ccc(/C(=C/NO)C(N)=O)c(F)c1)c1nnn[nH]1: 0
CS[C@H](c1ccc(/C(=C\NO)C(N)=O)c(F)c1)c1nnn[nH]1: 15